## Computed geometry (isolated molecules, Å, at the energy minimum)

### CC(C)[C@@H]1N[C@@H]2CO[C@@H](Cl)[C@H](NN)[C@]2(C(=O)O)O1, C10H18ClN3O4

36
CC(C)[C@@H]1N[C@@H]2CO[C@@H](Cl)[C@H](NN)[C@]2(C(=O)O)O1 C10H18ClN3O4
N 0.3120 1.7026 1.9716
H 0.8769 0.9167 -3.6365
Cl -1.7093 0.1412 3.8130
C -2.1587 0.3842 -2.0481
C 0.2070 0.2551 1.9122
H 1.0774 -0.8800 -1.9899
H -2.7309 -0.4710 -1.6885
H 0.7557 -0.2364 2.7254
H -0.9888 -3.2289 1.2965
C -0.7951 -0.0126 -2.6030
H 1.7236 3.0478 1.6207
C 0.3442 -1.7969 0.3983
H -0.7025 1.5578 -4.0858
H -1.8922 0.6340 1.5298
H -1.3755 -1.5593 -0.6170
H -2.0443 1.0957 -1.2306
C -1.2734 -0.0867 2.0560
N -0.4071 -1.7501 -0.8524
H 1.2109 -2.4507 0.3060
H 0.0116 -2.3465 2.4661
H -2.7502 0.8592 -2.8296
O 0.3751 0.3921 -0.5197
H 0.0109 1.9907 -2.5315
C -0.5420 -2.2663 1.5296
H -0.9269 -0.7952 -3.3543
C -0.1086 1.1835 -3.2535
O 2.9140 -0.8996 1.6008
H 2.1283 2.0125 2.8332
C 0.1136 -0.6064 -1.5447
C 0.8114 -0.3132 0.6250
N 1.6844 2.0857 1.9229
O -1.6323 -1.3545 1.6472
O 2.9722 0.3038 -0.2751
H 2.2879 0.7893 -0.7616
H -0.1188 2.0074 2.8384
C 2.3396 -0.3050 0.7291

Rotational constants (GHz): 0.491, 0.340, 0.280

### CC(C)[C@@H]1N[C@@H]2CO[C@H](Cl)[C@H](NN)[C@@]2(C(=O)O)O1, C10H18ClN3O4

36
CC(C)[C@@H]1N[C@@H]2CO[C@H](Cl)[C@H](NN)[C@@]2(C(=O)O)O1 C10H18ClN3O4
H -0.0845 0.7390 4.7451
H -0.0392 1.8051 -4.6558
C -1.4190 -0.9619 0.5856
N -0.6035 0.8070 2.8398
O -1.6952 -1.5986 -0.4015
C 0.9083 -1.2773 2.5715
H 1.9541 -0.3716 0.1878
C 1.0276 -0.8916 -0.0799
H 0.4730 -2.9878 -0.1621
H 1.3028 0.7592 1.9566
C 0.4567 0.8021 -1.4093
C -1.6845 0.6491 -2.7661
Cl 0.2928 -1.6926 4.1795
H -2.2802 0.6528 -1.8566
C -0.0984 -0.1474 0.6439
O 0.5065 -2.3390 1.7439
C 0.4936 1.3219 -3.8381
H -1.8571 -0.3443 2.3333
H 1.3888 1.3646 -1.3093
O -2.2523 -0.8872 1.6133
H 1.4444 1.8375 -3.7013
H -0.9695 1.5497 2.2529
C 1.0898 -2.3183 0.4297
H 1.9964 -1.2616 2.6607
C -0.3492 1.3535 -2.5674
H 0.7979 1.8065 3.8807
H -2.2477 1.1528 -3.5511
N 0.7820 -0.6026 -1.4795
H -0.0561 -1.1136 -1.7454
O -0.2709 1.0175 -0.1366
H -1.5518 -0.3880 -3.0763
N -0.1422 1.4465 4.0269
H 2.1134 -2.6942 0.4709
C 0.4133 0.1222 2.0509
H 0.7081 0.2944 -4.1304
H -0.5480 2.3962 -2.3063

Rotational constants (GHz): 0.773, 0.259, 0.245